**Geometry (computed, isolated molecules, Å, at the energy minimum)**

C=C(C)[C@H]1NC(=O)[C@@H]1CN, C7H12N2O:

22
C=C(C)[C@H]1NC(=O)[C@@H]1CN C7H12N2O
C -0.38 2.73 0.42
C 0.01 1.70 -0.31
C 0.09 1.73 -1.81
C 0.40 0.38 0.29
N 0.34 0.27 1.75
C -0.47 -0.83 1.75
O -0.82 -1.58 2.62
C -0.66 -0.76 0.23
C -0.29 -2.04 -0.50
N 0.98 -2.55 0.01
H -0.67 3.67 -0.04
H -0.43 2.67 1.50
H -0.26 2.69 -2.20
H -0.53 0.94 -2.25
H 1.11 1.57 -2.15
H 1.36 0.03 -0.11
H 0.99 0.58 2.45
H -1.64 -0.40 -0.06
H -1.12 -2.74 -0.38
H -0.18 -1.83 -1.56
H 0.85 -2.94 0.93
H 1.32 -3.29 -0.58

Rotational constants (GHz): 2.036, 1.017, 0.765

C=C(C)[C@H]1NC(=O)[C@H]1[SiH3], C6H11NOSi:

20
C=C(C)[C@H]1NC(=O)[C@H]1[SiH3] C6H11NOSi
C -2.06 -0.10 0.07
C -0.93 -0.48 0.67
C -0.72 -0.42 2.15
C 0.25 -0.98 -0.11
N 0.05 -1.23 -1.53
C 1.12 -0.47 -1.95
O 1.63 -0.31 -3.02
C 1.35 0.06 -0.53
Si 0.99 1.90 -0.34
H -2.18 -0.15 -1.00
H -2.89 0.28 0.65
H -0.55 -1.42 2.55
H 0.16 0.18 2.40
H -1.58 0.01 2.65
H 0.70 -1.83 0.41
H -0.42 -1.98 -2.01
H 2.35 -0.18 -0.16
H 2.17 2.64 -0.81
H -0.18 2.27 -1.15
H 0.74 2.22 1.08

Rotational constants (GHz): 1.931, 1.127, 0.871

C=C(C)[C@H]1NC(=O)[C@H]1c1ccc(OC)cc1, C13H15NO2:

31
C=C(C)[C@H]1NC(=O)[C@H]1c1ccc(OC)cc1 C13H15NO2
C -0.21 2.52 1.52
C -1.00 1.45 1.70
C -0.73 0.41 2.74
C -2.21 1.20 0.87
N -2.55 2.21 -0.13
C -2.42 1.40 -1.22
O -2.54 1.59 -2.40
C -2.07 0.18 -0.34
C -0.76 -0.50 -0.57
C -0.59 -1.84 -0.21
C 0.62 -2.48 -0.38
C 1.70 -1.79 -0.94
O 2.85 -2.50 -1.07
C 3.95 -1.83 -1.66
C 1.55 -0.46 -1.31
C 0.32 0.17 -1.13
H 0.67 2.67 2.14
H -0.42 3.25 0.75
H -0.55 -0.56 2.27
H -1.58 0.30 3.41
H 0.15 0.66 3.34
H -3.06 0.95 1.51
H -2.85 3.17 -0.05
H -2.89 -0.54 -0.34
H -1.42 -2.39 0.21
H 0.76 -3.52 -0.11
H 4.26 -0.98 -1.06
H 3.71 -1.49 -2.67
H 4.76 -2.56 -1.70
H 2.36 0.09 -1.76
H 0.21 1.20 -1.44

Rotational constants (GHz): 0.898, 0.331, 0.297

C=C(C)[C@H]1NC(=O)[C@@H]1c1ccc(OC)cc1, C13H15NO2:

31
C=C(C)[C@H]1NC(=O)[C@@H]1c1ccc(OC)cc1 C13H15NO2
C 4.03 1.92 0.50
C 3.12 1.18 -0.14
C 2.99 1.16 -1.63
C 2.14 0.32 0.59
N 2.22 0.31 2.05
C 0.95 0.77 2.27
O 0.31 0.97 3.27
C 0.69 0.90 0.75
C -0.47 0.11 0.21
C -0.40 -0.53 -1.03
C -1.48 -1.23 -1.53
C -2.66 -1.31 -0.80
O -3.66 -2.03 -1.37
C -4.88 -2.12 -0.65
C -2.75 -0.68 0.44
C -1.65 0.03 0.93
H 4.10 1.92 1.58
H 4.73 2.54 -0.05
H 3.72 1.80 -2.10
H 1.99 1.49 -1.93
H 3.12 0.15 -2.02
H 2.12 -0.69 0.17
H 2.91 -0.05 2.69
H 0.65 1.95 0.45
H 0.52 -0.48 -1.61
H -1.42 -1.73 -2.49
H -4.73 -2.61 0.31
H -5.54 -2.71 -1.26
H -5.31 -1.13 -0.49
H -3.65 -0.73 1.03
H -1.72 0.50 1.90

Rotational constants (GHz): 1.125, 0.274, 0.228

C=C(C)[C@H]1NC(=O)[C@H]1c1ccccc1, C12H13NO:

27
C=C(C)[C@H]1NC(=O)[C@H]1c1ccccc1 C12H13NO
C -0.44 -1.95 -1.73
C -0.23 -0.63 -1.79
C 1.07 -0.04 -2.24
C -1.27 0.37 -1.41
N -2.56 -0.15 -0.98
C -2.54 0.40 0.27
O -3.32 0.38 1.18
C -1.16 1.04 0.02
C -0.04 0.65 0.93
C 0.00 -0.61 1.53
C 1.07 -0.97 2.34
C 2.10 -0.07 2.58
C 2.06 1.19 2.00
C 1.00 1.55 1.18
H 0.33 -2.65 -2.01
H -1.38 -2.35 -1.38
H 1.51 0.56 -1.44
H 0.92 0.63 -3.10
H 1.78 -0.81 -2.53
H -1.36 1.13 -2.19
H -3.30 -0.62 -1.48
H -1.25 2.12 -0.04
H -0.81 -1.31 1.36
H 1.08 -1.95 2.80
H 2.93 -0.35 3.22
H 2.86 1.90 2.18
H 0.96 2.53 0.74

Rotational constants (GHz): 0.975, 0.601, 0.478

C=C(C)[C@H]1NC(=O)[C@@H]1c1ccccc1, C12H13NO:

27
C=C(C)[C@H]1NC(=O)[C@@H]1c1ccccc1 C12H13NO
C 3.57 -0.61 0.00
C 2.28 -0.95 0.03
C 1.73 -2.16 -0.66
C 1.26 -0.13 0.75
N 1.72 1.05 1.48
C 0.94 1.95 0.81
O 0.74 3.13 0.96
C 0.41 0.86 -0.15
C -1.06 0.64 -0.22
C -1.64 0.11 -1.38
C -3.00 -0.14 -1.44
C -3.81 0.13 -0.34
C -3.25 0.66 0.82
C -1.88 0.92 0.87
H 4.29 -1.21 -0.54
H 3.93 0.27 0.51
H 0.93 -1.87 -1.34
H 1.30 -2.85 0.06
H 2.50 -2.67 -1.22
H 0.60 -0.77 1.34
H 2.26 1.15 2.32
H 0.85 0.95 -1.14
H -1.01 -0.09 -2.23
H -3.43 -0.55 -2.34
H -4.87 -0.07 -0.39
H -3.87 0.89 1.67
H -1.46 1.36 1.77

Rotational constants (GHz): 1.117, 0.492, 0.379